Calculated forces (±0.9 kJ/mol/Å), one bond to hydrogen stretched or pressed. Atoms in the order of the SMILES, hydrogens last

| molecule | bond | relaxed length (Å) | length (Å) | force on H, away from its neighbour (kJ/mol/Å) | energy above the relaxed shape (kJ/mol) |
| --- | --- | --- | --- | --- | --- |
| OCCC#Cc1ccccc1 | O1–H12 | 0.962 | 1.058 | -336.8 | 18.1 |
| C=CCCSSCC(F)F | C4–H17 | 1.092 | 0.961 | 611.8 | 35.2 |